**Bond dissociation enthalpy by substituent, computed (isolated molecules, 298.15 K, ±0.03 eV)**

substituent,molecule,product,bond dissociation enthalpy (eV)
vinyl,C=Cc1cccc(C(=O)OCc2ccccc2)c1,C=Cc1[c]ccc(C(=O)OCc2ccccc2)c1 + [H],4.866
ethyl,CCc1cccc(C(=O)OCc2ccccc2)c1,CCc1[c]ccc(C(=O)OCc2ccccc2)c1 + [H],4.880
methyl,Cc1cccc(C(=O)OCc2ccccc2)c1,Cc1[c]ccc(C(=O)OCc2ccccc2)c1 + [H],4.881
H,O=C(OCc1ccccc1)c1ccccc1,O=C(OCc1ccccc1)c1cc[c]cc1 + [H],4.889
aminomethyl,NCc1cccc(C(=O)OCc2ccccc2)c1,NCc1[c]ccc(C(=O)OCc2ccccc2)c1 + [H],4.890
hydroxymethyl,O=C(OCc1ccccc1)c1cccc(CO)c1,O=C(OCc1ccccc1)c1cc[c]c(CO)c1 + [H],4.894
methylthio,CSc1cccc(C(=O)OCc2ccccc2)c1,CSc1[c]ccc(C(=O)OCc2ccccc2)c1 + [H],4.904
amino,Nc1cccc(C(=O)OCc2ccccc2)c1,Nc1[c]ccc(C(=O)OCc2ccccc2)c1 + [H],4.909
methoxy,COc1cccc(C(=O)OCc2ccccc2)c1,COc1[c]ccc(C(=O)OCc2ccccc2)c1 + [H],4.911
mercapto,O=C(OCc1ccccc1)c1cccc(S)c1,O=C(OCc1ccccc1)c1cc[c]c(S)c1 + [H],4.919
formyl,O=Cc1cccc(C(=O)OCc2ccccc2)c1,O=Cc1[c]ccc(C(=O)OCc2ccccc2)c1 + [H],4.931
hydroxy,O=C(OCc1ccccc1)c1cccc(O)c1,O=C(OCc1ccccc1)c1cc[c]c(O)c1 + [H],4.935
ethynyl,C#Cc1cccc(C(=O)OCc2ccccc2)c1,C#Cc1[c]ccc(C(=O)OCc2ccccc2)c1 + [H],4.945
bromo,O=C(OCc1ccccc1)c1cccc(Br)c1,O=C(OCc1ccccc1)c1cc[c]c(Br)c1 + [H],4.948
chloro,O=C(OCc1ccccc1)c1cccc(Cl)c1,O=C(OCc1ccccc1)c1cc[c]c(Cl)c1 + [H],4.967
cyano,N#Cc1cccc(C(=O)OCc2ccccc2)c1,N#Cc1[c]ccc(C(=O)OCc2ccccc2)c1 + [H],4.971
fluoro,O=C(OCc1ccccc1)c1cccc(F)c1,O=C(OCc1ccccc1)c1cc[c]c(F)c1 + [H],4.999

substituent,molecule,product,bond dissociation enthalpy (eV)
formyl,[N-]=[N+]=NC(=O)CC(=O)OCC=O,[N-]=[N+]=NC(=O)CC(=O)O[CH]C=O + [H],3.893
acetyl,CC(=O)COC(=O)CC(=O)N=[N+]=[N-],CC(=O)[CH]OC(=O)CC(=O)N=[N+]=[N-] + [H],3.979
carboxy,[N-]=[N+]=NC(=O)CC(=O)OCC(=O)O,[N-]=[N+]=NC(=O)CC(=O)O[CH]C(=O)O + [H],4.065
amino,[N-]=[N+]=NC(=O)CC(=O)OCN,[N-]=[N+]=NC(=O)CC(=O)O[CH]N + [H],4.273
benzyl,[N-]=[N+]=NC(=O)CC(=O)OCCc1ccccc1,[N-]=[N+]=NC(=O)CC(=O)O[CH]Cc1ccccc1 + [H],4.285
H,COC(=O)CC(=O)N=[N+]=[N-],[CH2]OC(=O)CC(=O)N=[N+]=[N-] + [H],4.338
trifluoromethyl,[N-]=[N+]=NC(=O)CC(=O)OCC(F)(F)F,[N-]=[N+]=NC(=O)CC(=O)O[CH]C(F)(F)F + [H],4.360